Bond lengths and angles of C[C@@H](C=[N+]=[N-])CCC(F)(F)F, computed (gas phase, atoms numbered as in the SMILES, hydrogens last):

bond,length (Å)
C1-C2,1.528
C2-C3,1.509
C3=N4,1.297
N4=N5,1.142
C2-C6,1.528
C6-C7,1.522
C7-C8,1.502
C8-F9,1.339
C8-F10,1.342
C8-F11,1.339
C1-H12,1.090
C1-H13,1.089
C1-H14,1.091
C2-H15,1.093
C3-H16,1.077
C6-H17,1.090
C6-H18,1.093
C7-H19,1.089
C7-H20,1.090

angle,value (degrees)
C1-C2-C3,111.8
C1-C2-C6,110.4
C3-C2-C6,112.1
C2-C3-N4,119.3
C3-N4-N5,176.5
C2-C6-C7,112.7
C6-C7-C8,112.5
C7-C8-F9,111.4
C7-C8-F10,112.0
C7-C8-F11,112.0
F9-C8-F10,107.0
F9-C8-F11,107.2
F10-C8-F11,106.9